Isomers (computed, gas phase, 298.15 K)

C9H9NO2 (±0.9 kJ/mol)

{"isomer": "C=C/C=C(/C(C)=O)C(=O)CC#N", "enthalpy_above_the_lowest_of_these_kj_per_mol": 0}
{"isomer": "C=C/C=C(\\C(C)=O)C(=O)CC#N", "enthalpy_above_the_lowest_of_these_kj_per_mol": 7}

C10H19NO (±2 kJ/mol)

{"isomer": "CC(=O)N[C@H]1CC[C@@H](C(C)C)C1", "enthalpy_above_the_lowest_of_these_kj_per_mol": 0}
{"isomer": "CC(=O)[C@@H]1CC[C@@H](N(C)C)CC1", "enthalpy_above_the_lowest_of_these_kj_per_mol": 97}